Tautomers, calculated (isolated molecules, 298.15 K, machine-learned potential, ±0.016 eV)

tautomer A: tautomer B | ΔH (A to B) (eV) | ΔG (A to B) (eV)
Oc1cnc(S)nc1: O=C1C=NC(S)=NC1 | 0.849 | 0.827
Oc1cnc(S)nc1: O=C1C=NC(=S)NC1 | 0.742 | 0.706
Oc1cnc(S)nc1: Oc1cnc(=S)[nH]c1 | 0.430 | 0.423
N#CC1CC(=O)N1: N#CC1CC(O)=N1 | 0.612 | 0.632
N#CC1CC(=O)N1: N#CC1C=C(O)N1 | 1.310 | 1.322
Cc1ncnnc1N: Cc1ncn[nH]c1=N | 0.317 | 0.318
Cc1ncnnc1N: C=C1N=CNNC1=N | 1.145 | 1.147
Cc1ncnnc1N: C=C1NC=NNC1=N | 0.656 | 0.627
Cc1ncnnc1N: C=C1NC=NN=C1N | 0.613 | 0.618
Fc1ccnc(S)n1: Fc1cc[nH]c(=S)n1 | 0.252 | 0.256
Fc1ccnc(S)n1: Fc1ccnc(=S)[nH]1 | 0.562 | 0.562